# Conformers of CCC(=O)c1cc(C(=O)O)c(OC(=O)c2nnno2)nn1 (calculated, isolated molecules, atoms numbered as in the SMILES, hydrogens last, ±0.004 eV)

{"conformer": "1", "shape": "C1-C2-C3-O4 2°; C2-C3-C5-C6 179°; C6-C7-C8-O9 -172°; C7-C8-O10-H28 -179°; C7-C11-O12-C13 -76°", "energy_above_the_lowest_ev": 0.000}
{"conformer": "2", "shape": "C1-C2-C3-O4 -1°; C2-C3-C5-C6 -178°; C6-C7-C8-O9 178°; C7-C8-O10-H28 180°; C7-C11-O12-C13 73°", "energy_above_the_lowest_ev": 0.013}
{"conformer": "3", "shape": "C1-C2-C3-O4 -101°; C2-C3-C5-C6 -174°; C6-C7-C8-O9 176°; C7-C8-O10-H28 179°; C7-C11-O12-C13 73°", "energy_above_the_lowest_ev": 0.049}
{"conformer": "4", "shape": "C1-C2-C3-O4 1°; C2-C3-C5-C6 179°; C6-C7-C8-O9 4°; C7-C8-O10-H28 179°; C7-C11-O12-C13 -83°", "energy_above_the_lowest_ev": 0.075}
{"conformer": "5", "shape": "C1-C2-C3-O4 100°; C2-C3-C5-C6 175°; C6-C7-C8-O9 11°; C7-C8-O10-H28 179°; C7-C11-O12-C13 -88°", "energy_above_the_lowest_ev": 0.094}